**Binding of pairs of molecules (computed, isolated molecules, best geometry found, against the relaxed molecules far apart, from a machine-learned potential, ±0.1 kcal/mol)**

pair	energy gained on contact (kcal/mol)
C/N=C(/N)CF with CN(C)C	8.5